A distorted molecule: computed positions (Å) and forces (meV/Å, ±9); atoms in the order of the SMILES, hydrogens last

CO/C=N/OC(=O)CCCO

Energy above the relaxed shape: 1898 meV

atom x y z Fx Fy Fz
C1 0.821 -1.037 -4.278 -824 1910 3333
O2 2.025 -0.432 -3.508 -2233 -1887 -5386
C3 1.805 -0.317 -2.279 4659 1861 3956
N4 0.813 -0.569 -1.582 -3167 -1320 -1664
O5 1.056 -0.377 -0.281 -659 674 3488
C6 -0.136 -0.385 0.518 -1258 -916 -5044
O7 -1.220 -0.621 -0.036 2494 845 2218
C8 0.197 -0.180 1.908 42 -879 1787
C9 -1.013 0.120 2.783 -301 -817 262
C10 -1.408 1.593 2.717 -7743 -5551 -3646
O11 -1.579 2.039 1.375 -946 -2309 -1373
H12 1.088 -1.111 -5.290 484 -74 -1022
H13 0.499 -1.960 -3.777 625 108 -365
H14 -0.045 -0.322 -4.064 1245 -803 -708
H15 2.779 0.046 -1.801 -1338 -316 -187
H16 0.710 -1.100 2.234 -409 -2 -84
H17 0.964 0.542 2.071 481 867 -385
H18 -1.826 -0.637 2.550 659 1262 99
H19 -0.739 -0.070 3.821 57 -110 85
H20 -0.752 2.134 3.087 6087 5061 3701
H21 -2.400 1.696 3.247 1074 105 -162
H22 -1.983 1.232 0.876 974 2293 1097